**Proton affinities (computed, gas phase, 298.15 K, ±2 kJ/mol)**

**c1ccc(NCC2CCCCCC3SCCCCC23)cc1**

ion formed: atom, proton affinity (kJ/mol)
c1ccc([NH2+]CC2CCCCCC3SCCCCC23)cc1: N, 977.5
c1ccc(NCC2CCCCCC3[SH+]CCCCC23)cc1: S, 891.4

**CSc1cc(C(=O)O)n[nH]1**

CSc1cc(C(=O)O)[nH+][nH]1: N, 896.1
CSc1cc(C(O)=[OH+])n[nH]1: O, 858.7
CSc1cc(C(=O)[OH2+])n[nH]1: O, 775.7
C[SH+]c1cc(C(=O)O)n[nH]1: S, 775.5

**CCCN=CCN(C)C**

CCCN=CC[NH+](C)C: N, 986.6
CCC[NH+]=CCN(C)C: N, 978.2

**CS(=O)(=O)CN**

CS(=O)(=O)C[NH3+]: N, 856.8
CS(=O)(=[OH+])CN: O, 823.4

**C=CC=C(O)C(=O)S**

C=CC=C(O)C(=[OH+])S: O, 830.1
C=CC=C(O)C(=O)[SH2+]: S, 757.6

**Cc1ccc(C2=CC(=O)OC2=O)cc1**

Cc1ccc(C2=CC(=[OH+])OC2=O)cc1: O, 823.6
Cc1ccc(C2=CC(=O)OC2=[OH+])cc1: O, 800.8

**FC(F)(F)CNCc1ccccc1**

FC(F)(F)C[NH2+]Cc1ccccc1: N, 905.6

**CN(C)CNS(=O)(=O)c1cccc(N(C)C)c1**

CN(C)c1cccc(S(=O)(=O)NC[NH+](C)C)c1: N, 987.2
CN(C)CNS(=O)(=O)c1cccc([NH+](C)C)c1: N, 930.6

**CN(C)COc1cccc(C2CC2)c1**

C[NH+](C)COc1cccc(C2CC2)c1: N, 953.3

**CC(C)(C)CC(=N)C1CC1**

CC(C)(C)CC(=[NH2+])C1CC1: N, 972.2